A molecule relaxed and distorted: calculated positions (Å); atoms in the order of the SMILES, hydrogens last

**N#CCN(C(=O)O)C(=O)O**

Relaxed:
14
positions
N 2.38 -2.09 -0.01
C 1.57 -1.44 0.49
C 0.52 -0.61 1.11
N -0.10 0.29 0.15
C 0.34 1.66 0.19
O 1.14 2.00 1.00
O -0.21 2.45 -0.71
C -0.99 -0.19 -0.78
O -1.53 0.48 -1.64
O -1.21 -1.49 -0.62
H 0.97 0.01 1.88
H -0.23 -1.26 1.55
H -0.83 1.94 -1.28
H -1.82 -1.75 -1.32

4.10 eV higher:
14
positions
N 2.38 -2.09 -0.01
C 1.57 -1.44 0.49
C 0.52 -0.61 1.11
N 0.17 0.44 0.43
C 0.34 1.66 0.19
O 1.14 2.00 1.00
O -0.21 2.45 -0.71
C -0.99 -0.19 -0.78
O -1.53 0.48 -1.64
O -1.21 -1.49 -0.62
H 0.97 0.01 1.88
H -0.23 -1.26 1.55
H -0.83 1.94 -1.28
H -1.82 -1.75 -1.32